## Computed vibrations of c1cncc(SC2CCC2)c1, C9H11NS (gas phase, harmonic)

Frequencies (harmonic, cm-1): 44, 69, 74, 155, 230, 248, 312, 388, 408, 425, 510, 533, 625, 718, 726, 745, 785, 816, 881, 921, 930, 956, 956, 979, 1009, 1037, 1037, 1040, 1054, 1125, 1128, 1140, 1196, 1214, 1242, 1248, 1255, 1259, 1266, 1279, 1313, 1349, 1435, 1482, 1491, 1497, 1515, 1607, 1615, 3066, 3068, 3073, 3074, 3124, 3131, 3143, 3175, 3178, 3193, 3209
Zero-point energy: 113.9 kcal/mol
Entropy at 298.15 K (vibrations below 60 cm^-1 counted as 60): 415.8 J/(mol K)
Rotational constants (GHz): 1.702, 0.660, 0.621